Distorted molecules, computed positions (bohr) and forces (hartree/bohr, ±0.00018). Atoms in the order of the SMILES, hydrogens last

C=CCC[S@](C)=O

Energy above the relaxed shape: 0.2450 hartree

atom  x (bohr)  y (bohr)  z (bohr)  Fx (hartree/bohr)  Fy (hartree/bohr)  Fz (hartree/bohr)
C1    4.595     3.658     -1.564    -0.0170            -0.0772            0.1661
C2    3.509     1.545     -0.139    0.1466             0.1650             0.0644
C3    2.080     -0.473    -0.597    -0.1454            0.0625             -0.1421
C4    -0.795    0.137     0.422     0.1037             -0.1255            -0.0960
S5    -2.417    -2.563    -0.820    -0.0114            -0.0279            0.0161
C6    -5.190    -1.590    1.050     0.1477             -0.2974            0.1390
O7    -1.228    -4.974    0.327     -0.0249            0.0501             -0.0138
H8    5.931     4.912     -0.540    -0.0171            -0.0090            -0.0142
H9    4.405     3.510     -3.365    -0.0106            0.0043             -0.1180
H10   4.156     1.639     2.024     -0.0134            0.0026             -0.0411
H11   2.736     -2.212    -0.605    0.0252             -0.0851            0.0173
H12   1.699     -0.058    -3.237    0.0068             -0.0213            0.0648
H13   -1.640    1.578     -0.304    -0.0422            0.0993             -0.0335
H14   -0.669    -0.376    2.142     -0.0034            -0.0101            0.1345
H15   -4.491    -1.780    3.413     -0.0248            0.0124             -0.0741
H16   -6.597    -3.213    0.764     0.0220             0.0139             0.0095
H17   -6.112    -0.320    0.599     -0.1418            0.2433             -0.0789

S[C@H]1CC[C@@H]1c1ccco1

Energy above the relaxed shape: 0.1287 hartree

atom  x (bohr)  y (bohr)  z (bohr)  Fx (hartree/bohr)  Fy (hartree/bohr)  Fz (hartree/bohr)
S1    -0.101    -4.711    -3.375    0.0089             0.0016             0.0175
C2    0.941     -3.002    -0.261    -0.2398            -0.0483            -0.1060
C3    3.118     -3.464    0.872     0.1348             0.0183             0.0385
C4    2.857     -0.577    1.701     0.0550             0.0207             0.0209
C5    1.133     -0.277    -0.633    -0.0332            0.0688             0.0456
C6    -1.081    1.791     -0.286    0.1110             -0.1785            0.0690
C7    -1.889    3.538     -1.641    -0.0231            0.0869             -0.0744
C8    -3.917    4.521     -0.237    -0.0938            0.1128             -0.1014
C9    -4.236    3.165     1.725     0.0004             -0.0436            0.0795
O10   -2.352    1.405     1.941     -0.0038            0.0084             -0.0209
H11   2.048     -4.269    -4.623    0.0024             0.0011             -0.0014
H12   -1.046    -3.561    0.753     0.0529             0.0165             -0.0091
H13   4.731     -3.646    -0.476    -0.0097            0.0113             0.0046
H14   3.452     -4.971    2.046     -0.0045            -0.0319            0.0377
H15   1.969     -0.056    3.569     0.0079             -0.0146            -0.0233
H16   4.764     0.352     1.501     -0.0218            -0.0021            0.0082
H17   2.187     0.172     -2.237    0.0176             0.0087             -0.0268
H18   -1.099    4.155     -3.396    -0.0024            0.0016             -0.0044
H19   -5.628    5.989     -1.111    0.0602             -0.0421            0.0322
H20   -5.449    3.168     3.284     -0.0190            0.0041             0.0140